**Conformers (computed, isolated molecules, atoms numbered as in the SMILES, hydrogens last, ±0.1 kcal/mol)**

CC#CC/C(O)=C/C(C)C:

conformer	shape	ΔE (kcal/mol)
1	C3-C4-C5-O6 46°; C4-C5-O6-H16 -25°; C5-C7-C8-C9 112°	0.00
2	C3-C4-C5-O6 -47°; C4-C5-O6-H16 25°; C5-C7-C8-C9 128°	0.03
3	C3-C4-C5-O6 -179°; C4-C5-O6-H16 -180°; C5-C7-C8-C9 119°	0.26
4	C3-C4-C5-O6 -66°; C4-C5-O6-H16 177°; C5-C7-C8-C9 103°	1.52
5	C3-C4-C5-O6 -179°; C4-C5-O6-H16 5°; C5-C7-C8-C9 123°	1.90

CC#CC/C(O)=C\C(C)C:

conformer	shape	ΔE (kcal/mol)
1	C3-C4-C5-O6 -45°; C4-C5-O6-H16 27°; C5-C7-C8-C9 -117°	0.00
2	C3-C4-C5-O6 -90°; C4-C5-O6-H16 175°; C5-C7-C8-C9 119°	0.71
3	C3-C4-C5-O6 -44°; C4-C5-O6-H16 27°; C5-C7-C8-C9 58°	2.92
4	C3-C4-C5-O6 -76°; C4-C5-O6-H16 176°; C5-C7-C8-C9 -56°	3.52
5	C3-C4-C5-O6 103°; C4-C5-O6-H16 -176°; C5-C7-C8-C9 -27°	3.76

CC#CC/C(O)=C/C=O:

conformer	shape	ΔE (kcal/mol)
1	C3-C4-C5-O6 180°; C4-C5-O6-H15 180°; C5-C7-C8-O9 0°; hydrogen bond O6-H···O9 1.66 Å	0.00
2	C3-C4-C5-O6 67°; C4-C5-O6-H15 -179°; C5-C7-C8-O9 0°; hydrogen bond O6-H···O9 1.67 Å	1.73

CC#CC/C(O)=C/S(C)(=O)=O:

conformer	shape	ΔE (kcal/mol)
1	C3-C4-C5-O6 -179°; C4-C5-O6-H17 -177°; C5-C7-S8-C9 110°; hydrogen bond O6-H···O11 1.74 Å	0.00
2	C3-C4-C5-O6 -177°; C4-C5-O6-H17 -177°; C5-C7-S8-C9 111°; hydrogen bond O6-H···O11 1.73 Å	0.00
3	C3-C4-C5-O6 178°; C4-C5-O6-H17 177°; C5-C7-S8-C9 -110°; hydrogen bond O6-H···O10 1.74 Å	0.01
4	C3-C4-C5-O6 67°; C4-C5-O6-H17 177°; C5-C7-S8-C9 -107°; hydrogen bond O6-H···O10 1.74 Å	1.85
5	C3-C4-C5-O6 -68°; C4-C5-O6-H17 176°; C5-C7-S8-C9 -110°; hydrogen bond O6-H···O10 1.74 Å	2.10